Proton affinities (computed, isolated molecules, 298.15 K, ±0.5 kcal/mol):

CON1CCC(CO)CC1=O

| ion formed | atom | proton affinity (kcal/mol) |
| --- | --- | --- |
| CON1CCC(CO)CC1=[OH+] | O | 223.4 |

CON1CCC(Cc2ccccc2)CC1=O

| ion formed | atom | proton affinity (kcal/mol) |
| --- | --- | --- |
| CON1CCC(Cc2ccccc2)CC1=[OH+] | O | 220.5 |

CON1CCC(OC(C)=O)CC1=O

| ion formed | atom | proton affinity (kcal/mol) |
| --- | --- | --- |
| CON1CCC(OC(C)=O)CC1=[OH+] | O | 220.9 |
| CON1CCC(OC(C)=[OH+])CC1=O | O | 197.0 |
| CON1CCC([OH+]C(C)=O)CC1=O | O | 178.3 |

CON1CCC(S(C)(=O)=O)CC1=O

| ion formed | atom | proton affinity (kcal/mol) |
| --- | --- | --- |
| CON1CCC(S(C)(=O)=O)CC1=[OH+] | O | 221.0 |
| CON1CCC(S(C)(=O)=[OH+])CC1=O | O | 199.4 |
| C[OH+]N1CCC(S(C)(=O)=O)CC1=O | O | 197.8 |

CON1CCC(S)CC1=O

| ion formed | atom | proton affinity (kcal/mol) |
| --- | --- | --- |
| CON1CCC(S)CC1=[OH+] | O | 219.2 |
| CON1CCC([SH2+])CC1=O | S | 187.3 |

CON1CCC(SC)CC1=O

| ion formed | atom | proton affinity (kcal/mol) |
| --- | --- | --- |
| CON1CCC(SC)CC1=[OH+] | O | 222.1 |
| CON1CCC([SH+]C)CC1=O | S | 199.8 |